**Computed deprotonation enthalpies of CP(C)c1ccc(CO)s1 (gas phase, 298.15 K, ±0.5 kcal/mol)**

ion formed	atom	deprotonation enthalpy (kcal/mol)
CP(C)c1ccc(C[O-])s1	O	364.1